# Vibrations of C#C[C@H]1CC(=O)N(S(C)(=O)=O)C1, C7H9NO3S (computed, gas phase, harmonic)

Harmonic vibrations (cm^-1): 43, 76, 107, 113, 167, 196, 211, 245, 281, 308, 326, 395, 454, 495, 502, 529, 546, 606, 628, 662, 664, 732, 804, 878, 921, 961, 994, 1002, 1054, 1064, 1113, 1175, 1187, 1208, 1231, 1252, 1279, 1328, 1356, 1363, 1400, 1411, 1458, 1472, 1474, 1534, 1802, 2182, 3053, 3065, 3066, 3069, 3152, 3156, 3174, 3187, 3462
Zero-point energy: 416 kJ/mol
Entropy at 298.15 K (vibrations below 60 cm^-1 counted as 60): 450.3 J/(mol K)
Rotational constants (GHz): 1.691, 0.548, 0.463